Calculated bonds broken and formed (gas phase, 298.15 K, bond dissociation enthalpies in kcal/mol, ±0.5 kcal/mol):

OC1C=CCCC1 + Br → OC1C=CCC(Br)C1 + [H][H]; broken C-H in OC1C=CCCC1 98.7, Br-H in Br 87.2; formed C-Br in OC1C=CCC(Br)C1 70.8, H-H in [H][H] 104.1; ΔH 185.9 - 174.9 = 11.0 kcal/mol